Enthalpies of isomers of C7H12O2 (calculated, gas phase, 298.15 K, ±0.19 kcal/mol):

isomer	ΔH relative to the lowest isomer listed (kcal/mol)
CO[C@@H]1CC[C@H]1C(C)=O	0.0
CO[C@@H]1CC[C@@H]1C(C)=O	0.7